Conformers, calculated (gas phase, atoms numbered as in the SMILES, hydrogens last, ±0.4 kJ/mol):

ON[C@@H]1C[C@@]2(CCc3ccccc3)NC[C@]2(C#C[C@H]2NCCS2)S1:

| conformer | shape | ΔE (kJ/mol) |
| --- | --- | --- |
| 1 | H25-O1-N2-C3 -121°; O1-N2-C3-C4 -58°; C4-C5-C6-C7 79°; C5-C6-C7-C8 180°; C6-C7-C8-C9 92° | 0.00 |
| 2 | H25-O1-N2-C3 -130°; O1-N2-C3-C4 68°; C4-C5-C6-C7 79°; C5-C6-C7-C8 179°; C6-C7-C8-C9 78° | 0.73 |
| 3 | H25-O1-N2-C3 -120°; O1-N2-C3-C4 -58°; C4-C5-C6-C7 68°; C5-C6-C7-C8 61°; C6-C7-C8-C9 -102° | 0.99 |
| 4 | H25-O1-N2-C3 116°; O1-N2-C3-C4 45°; C4-C5-C6-C7 78°; C5-C6-C7-C8 -177°; C6-C7-C8-C9 76° | 1.68 |
| 5 | H25-O1-N2-C3 -122°; O1-N2-C3-C4 -57°; C4-C5-C6-C7 78°; C5-C6-C7-C8 180°; C6-C7-C8-C9 -89° | 2.22 |

ON[C@@H]1C[C@]2(CCc3ccccc3)NC[C@@]2(C#C[C@@H]2NCCS2)S1:

| conformer | shape | ΔE (kJ/mol) |
| --- | --- | --- |
| 1 | H25-O1-N2-C3 123°; O1-N2-C3-C4 -178°; C4-C5-C6-C7 -94°; C5-C6-C7-C8 59°; C6-C7-C8-C9 79° | 0.00 |
| 2 | H25-O1-N2-C3 126°; O1-N2-C3-C4 179°; C4-C5-C6-C7 -69°; C5-C6-C7-C8 -61°; C6-C7-C8-C9 -76° | 0.36 |
| 3 | H25-O1-N2-C3 -57°; O1-N2-C3-C4 178°; C4-C5-C6-C7 -81°; C5-C6-C7-C8 -178°; C6-C7-C8-C9 -85° | 1.62 |
| 4 | H25-O1-N2-C3 122°; O1-N2-C3-C4 -67°; C4-C5-C6-C7 -82°; C5-C6-C7-C8 179°; C6-C7-C8-C9 95° | 7.50 |
| 5 | H25-O1-N2-C3 120°; O1-N2-C3-C4 -65°; C4-C5-C6-C7 -80°; C5-C6-C7-C8 -177°; C6-C7-C8-C9 86° | 9.83 |

O=C(Nc1csnn1)N[C@@]12CCNC[C@@H]1C[C@@H]1CCCCS[C@@H]1C2:

| conformer | shape | ΔE (kJ/mol) |
| --- | --- | --- |
| 1 | O1-C2-N3-C4 -171°; C2-N3-C4-C5 169°; O1-C2-N9-C10 3°; C2-N9-C10-C11 59°; hydrogen bond N9-H···N8 1.94 Å | 0.00 |
| 2 | O1-C2-N3-C4 -2°; C2-N3-C4-C5 5°; O1-C2-N9-C10 -4°; C2-N9-C10-C11 61° | 1.30 |
| 3 | O1-C2-N3-C4 -175°; C2-N3-C4-C5 170°; O1-C2-N9-C10 -2°; C2-N9-C10-C11 180°; hydrogen bond N9-H···N8 1.94 Å | 1.87 |
| 4 | O1-C2-N3-C4 169°; C2-N3-C4-C5 -23°; O1-C2-N9-C10 7°; C2-N9-C10-C11 55° | 14.58 |
| 5 | O1-C2-N3-C4 7°; C2-N3-C4-C5 -3°; O1-C2-N9-C10 -153°; C2-N9-C10-C11 160° | 17.44 |

O=C(Nc1csnn1)N[C@@]12CCNC[C@@H]1C[C@H]1CCCCS[C@@H]1C2:

| conformer | shape | ΔE (kJ/mol) |
| --- | --- | --- |
| 1 | O1-C2-N3-C4 -178°; C2-N3-C4-C5 171°; O1-C2-N9-C10 -3°; C2-N9-C10-C11 61°; N9 on C10 equatorial; C24 on C10 axial; C16 on C15 equatorial; N9 on C10 axial; C11 on C10 equatorial; C14 on C15 axial; C18 on C17 equatorial; S22 on C23 equatorial; hydrogen bond N9-H···N8 1.94 Å | 0.00 |
| 2 | O1-C2-N3-C4 1°; C2-N3-C4-C5 -4°; O1-C2-N9-C10 8°; C2-N9-C10-C11 59°; N9 on C10 equatorial; C24 on C10 axial; C16 on C15 equatorial; N9 on C10 axial; C11 on C10 equatorial; C14 on C15 axial; C18 on C17 equatorial; S22 on C23 equatorial | 2.13 |
| 3 | O1-C2-N3-C4 166°; C2-N3-C4-C5 -20°; O1-C2-N9-C10 9°; C2-N9-C10-C11 57°; N9 on C10 equatorial; C24 on C10 axial; C16 on C15 equatorial; N9 on C10 axial; C11 on C10 equatorial; C14 on C15 axial; C18 on C17 equatorial; S22 on C23 equatorial | 14.79 |
| 4 | O1-C2-N3-C4 -3°; C2-N3-C4-C5 7°; O1-C2-N9-C10 -4°; C2-N9-C10-C11 66° | 15.66 |
| 5 | O1-C2-N3-C4 -2°; C2-N3-C4-C5 3°; O1-C2-N9-C10 162°; C2-N9-C10-C11 -174° | 16.13 |